Bonds broken and formed, calculated (isolated molecules, 298.15 K, bond dissociation enthalpies in kJ/mol, from a machine-learned potential, ±3 kJ/mol)

CP(C)c1nnc(CC(=O)c2cnc3c(n2)CC3)[nH]1 + hydrogen chloride (Cl) -> Clc1cnc2c(n1)CC2 + CP(C)c1nnc(CC=O)[nH]1: ΔH 67 kJ/mol
  broken: C-C in CP(C)c1nnc(CC(=O)c2cnc3c(n2)CC3)[nH]1 405, Cl-H in hydrogen chloride (Cl) 431
  formed: C-Cl in Clc1cnc2c(n1)CC2 388, C-H in CP(C)c1nnc(CC=O)[nH]1 381

C#CCC(C)(C)S + chloromethane (CCl) -> methane (C) + C#CC(Cl)C(C)(C)S: ΔH -9 kJ/mol
  broken: H-C in C#CCC(C)(C)S 373, C-Cl in chloromethane (CCl) 350
  formed: H-C in methane (C) 438, C-Cl in C#CC(Cl)C(C)(C)S 294

CC(=O)OCNC(=O)c1cccc(S)c1 + hydrogen sulfide (S) -> CC(=O)OS + CNC(=O)c1cccc(S)c1: ΔH 93 kJ/mol
  broken: O-C in CC(=O)OCNC(=O)c1cccc(S)c1 359, S-H in hydrogen sulfide (S) 380
  formed: O-S in CC(=O)OS 255, C-H in CNC(=O)c1cccc(S)c1 391